Molecules in contact (calculated, isolated molecules, best geometry found, against the relaxed molecules far apart, ±0.1 kcal/mol)

| pair | interaction energy (kcal/mol) | closest contact |
| --- | --- | --- |
| CC(=S)C(N)=O with CCl (chloromethane) | -5.6 | O···H 2.29 Å |